Geometry (computed, gas phase, Å, at the energy minimum)

**C=Cc1coc(CO)n1, C6H7NO2**

16
C=Cc1coc(CO)n1 C6H7NO2
H 0.53 0.29 -3.22
H -1.82 -0.34 2.55
O -0.84 -1.13 -1.34
C -0.17 0.95 2.76
H -2.32 -1.68 0.04
O 2.16 0.78 -2.06
H 1.52 -1.07 -2.70
H -0.39 1.19 3.79
C 0.22 -0.31 -1.21
N 0.36 0.24 -0.06
C -1.43 -1.09 -0.10
C -0.72 -0.26 0.69
C 1.12 -0.11 -2.38
C -0.96 0.11 2.08
H 2.04 1.03 -1.14
H 0.69 1.40 2.30

Rotational constants (GHz): 3.139, 1.156, 0.849

**O=N[C@H](C[SiH3])c1ccncc1, C7H10N2OSi**

21
O=N[C@H](C[SiH3])c1ccncc1 C7H10N2OSi
H 3.42 -0.53 -1.23
N 1.90 -1.75 -1.88
O -1.44 3.07 -0.90
H 0.10 -1.51 1.99
C -0.81 1.06 -0.06
H -2.26 -1.09 1.84
H 0.23 -2.80 -2.45
C 0.14 0.10 -0.71
N -0.47 2.45 -0.54
H 1.95 1.15 -0.17
H -1.03 -0.33 3.76
C -0.33 -1.03 -1.38
H 0.35 1.45 1.72
C 1.52 0.29 -0.66
Si -0.97 -0.55 2.30
H -1.84 0.85 -0.34
C 0.58 -1.91 -1.93
H -1.35 1.85 1.87
H -1.39 -1.22 -1.46
C -0.65 1.11 1.47
C 2.35 -0.65 -1.26

Rotational constants (GHz): 1.183, 0.737, 0.547